Calculated geometry and vibrations of C[C@@H]1CCN[C@@H](P(C)C)[C@@H]([C@H](O)C(=O)[C@]23CCC[C@@H]2NCC3)C1, C18H33N2O2P (isolated molecules, Å, at the energy minimum)

Harmonic vibrations (cm^-1): 27, 31, 37, 51, 75, 81, 110, 133, 139, 150, 158, 176, 199, 214, 217, 231, 243, 256, 261, 269, 271, 281, 289, 318, 325, 352, 366, 401, 406, 425, 448, 464, 498, 516, 524, 559, 589, 612, 651, 682, 690, 708, 723, 736, 764, 779, 793, 801, 807, 830, 840, 867, 878, 881, 893, 901, 914, 919, 936, 947, 954, 959, 964, 988, 997, 1004, 1006, 1041, 1054, 1060, 1064, 1088, 1091, 1109, 1131, 1143, 1161, 1173, 1180, 1183, 1190, 1196, 1206, 1210, 1217, 1256, 1257, 1259, 1262, 1277, 1281, 1286, 1301, 1307, 1312, 1319, 1326, 1330, 1336, 1341, 1346, 1347, 1355, 1379, 1381, 1384, 1403, 1409, 1416, 1419, 1423, 1445, 1467, 1474, 1476, 1480, 1485, 1489, 1489, 1500, 1501, 1504, 1504, 1506, 1506, 1525, 1534, 1540, 1724, 2924, 2946, 3011, 3012, 3015, 3020, 3025, 3028, 3032, 3044, 3050, 3058, 3059, 3065, 3065, 3069, 3076, 3081, 3094, 3095, 3101, 3103, 3106, 3112, 3112, 3121, 3124, 3128, 3129, 3154, 3324, 3531, 3531
Zero-point energy: 13.652 eV
Entropy at 298.15 K (vibrations below 60 cm^-1 counted as 60): 666.7 J/(mol K)
Rotational constants (GHz): 0.390, 0.169, 0.154

56
C[C@@H]1CCN[C@@H](P(C)C)[C@@H]([C@H](O)C(=O)[C@]23CCC[C@@H]2NCC3)C1
H -0.2868 -1.8316 -3.7350
H -0.9085 -0.3786 -0.0685
H -0.6176 4.3425 -2.1299
C 0.1702 4.2386 0.8476
H -1.3058 0.8619 -1.7661
H 1.8164 -1.1910 -1.1352
H -0.5918 -4.2258 0.1757
P 1.5409 -2.8082 1.4447
C -1.5571 1.8282 -1.3354
C -2.4589 1.6897 -0.0714
H 0.5247 -0.3988 -1.9851
H 1.8859 4.6217 -0.4638
C 0.2321 -2.5099 -1.7457
C 2.7059 -1.6352 2.2572
H -2.0762 2.4016 -2.1028
H 1.7946 -4.2187 3.3959
H -1.4480 -2.8418 2.0016
H -2.3200 -3.8774 0.1762
H 0.1850 -4.3991 2.7113
H -2.3717 2.7787 1.6894
H -2.6498 0.6540 0.2041
C -1.3349 -3.4217 0.0648
C 0.7257 -1.1539 -1.2186
H -0.1581 5.0659 1.4738
H 0.8672 3.6276 1.4205
H 1.9429 0.3712 0.6480
H 0.1799 -3.5331 -3.6615
H -1.6759 4.0923 -0.1654
N -1.7227 2.3762 1.0258
O 1.8938 1.8546 -1.1549
C 0.9576 -3.6726 2.9617
H 1.4105 -2.2711 -3.5525
C -0.3371 2.6366 -0.8567
C 0.3951 -2.5420 -3.2618
C 0.8741 1.7193 -0.5088
H -3.4211 2.1740 -0.2532
H -1.5586 -3.6373 -2.0302
C 0.8041 4.7265 -0.4963
H 0.8737 -3.2868 -1.3222
H 3.2685 -1.0748 1.5131
N -1.2310 -2.4112 1.1127
H -1.8702 -2.0037 -1.4712
C 0.1328 -0.6546 0.1014
C -1.2023 -2.8620 -1.3466
H 3.4212 -2.2207 2.8355
H 0.5690 -2.9746 3.7072
H 2.1950 -0.9350 2.9201
H 0.5832 5.7772 -0.6745
C 0.2097 3.8354 -1.6322
H 0.9555 3.5691 -2.3729
C 0.0389 -1.6893 1.2349
C 0.8845 0.6118 0.5642
H -0.4164 1.4563 1.7252
O 0.4853 1.0769 1.8306
C -0.9662 3.3953 0.3093
H -0.0369 -1.1226 2.1659